Isomers, calculated (gas phase, 298.15 K, machine-learned potential, ±0.009 eV)

C11H16O2S

isomer,enthalpy above the lowest of these (eV)
C=C[C@@H](S/C=C\C(=O)OC)C1CCC1,0.043
C=C[C@@H](S/C=C/C(=O)OC)C1CCC1,0.000

C5H7BrO2

isomer,enthalpy above the lowest of these (eV)
O=C[C@@H]1CO[C@@H](Br)C1,0.000
O=C[C@@H]1CO[C@H](Br)C1,0.001